Calculated tautomers (gas phase, 298.15 K, ±0.5 kcal/mol)

tautomer A: tautomer B | ΔH (A to B) (kcal/mol) | ΔG (A to B) (kcal/mol)
OC(O)=C1CN(c2ccccc2)CCO1: O=C(O)C1CN(c2ccccc2)CCO1 | -24.2 | -23.3
N#CC(C=C(N)O)OC(F)(F)F: N#CC(CC(N)=O)OC(F)(F)F | -20.9 | -21.2
N#CC(CC(=N)O)OC(F)(F)F: N#CC(CC(N)=O)OC(F)(F)F | -12.6 | -13.0